Geometry, calculated (gas phase, Å, at the energy minimum):

24
C7H15NO
H 2.115 1.201 2.523
C 2.186 0.386 1.803
H 1.230 -1.883 0.489
H -0.386 0.646 2.781
C -2.857 0.874 -1.518
C 0.267 -0.962 -1.227
H 2.460 -0.519 2.350
H -0.059 -1.072 2.567
O -1.938 -0.112 -1.113
H -1.210 -0.260 1.500
H 0.013 -1.947 -1.599
H 2.259 -1.373 -1.509
C -0.269 -0.141 2.036
C -0.661 0.125 -1.669
C 0.864 0.187 1.072
H -0.725 0.137 -2.764
H -3.813 0.640 -1.060
N 1.693 -0.591 -1.205
C 1.004 -0.913 0.055
H -2.973 0.885 -2.607
H 0.626 1.111 0.543
H -0.275 1.099 -1.353
H 2.985 0.614 1.099
H -2.535 1.868 -1.193

Structure: COC[C@H]1N[C@H]1C(C)C

24
C7H15NO
C 1.347 2.275 -0.322
N 0.387 -1.076 1.213
C 3.000 0.428 0.124
H -2.669 -2.677 -1.951
H 2.113 3.026 -0.132
H -3.466 -1.110 -1.689
C -1.981 -0.521 0.386
H 0.380 2.699 -0.051
H 1.338 2.073 -1.394
C 1.629 0.998 0.460
H 3.067 0.202 -0.943
H 1.597 1.219 1.531
C 0.561 -0.027 0.190
H -0.788 0.623 1.801
H -2.627 -0.949 1.164
C -2.935 -1.934 -1.205
H 3.180 -0.490 0.680
H -3.596 -2.388 -0.461
O -1.738 -1.485 -0.613
C -0.676 -0.086 0.988
H -2.501 0.346 -0.041
H 3.791 1.139 0.364
H 0.475 -0.352 -0.842
H 0.114 -1.933 0.743

Structure: COC[C@H]1N[C@@H]1C(C)C

18
C5H8FN3S
H -1.865 -1.016 -2.050
H -1.852 -2.585 -1.248
C 0.934 1.282 0.841
S 1.974 0.414 -0.252
H 0.445 -2.137 -0.369
F 1.261 0.239 3.034
C 0.755 1.102 2.184
C -1.221 -1.827 -1.710
H 1.290 -0.687 -2.196
C -0.174 -1.315 -0.731
N 0.132 2.335 0.480
H -0.484 2.225 3.495
H -0.665 -0.881 0.142
N -0.507 2.782 1.518
H -0.752 -2.271 -2.588
C 0.717 -0.265 -1.369
N -0.122 2.038 2.577
H 0.133 0.569 -1.759

Structure: CCCSc1nn[nH]c1F

20
C7H9N3O
C 0.107 0.624 1.282
H -0.520 1.608 -1.885
C -0.290 1.617 -0.831
H 1.379 -1.799 0.555
C -0.200 0.473 -0.075
O -0.404 -0.759 -2.734
H -0.091 -2.672 0.974
H -1.422 -1.244 -0.452
C -0.049 2.812 -0.143
C -0.360 -0.991 -0.408
H -0.720 -1.476 -3.287
H -0.090 3.763 -0.655
C 0.318 -1.683 0.788
N 0.322 1.780 1.887
C 0.161 -0.712 1.969
H 0.968 -0.770 2.695
N 0.242 2.898 1.152
N 0.234 -1.459 -1.650
H 1.192 -1.120 -1.684
H -0.777 -0.888 2.500

Structure: ON[C@H]1CCc2nnccc21

37
C13H18N4O2
C -4.435 -1.510 -0.812
H -2.652 -2.046 0.946
H -4.781 -0.978 -1.693
C -0.280 1.108 -0.742
C 0.003 -1.071 0.586
H -0.893 -0.827 1.172
H 1.232 -0.239 2.864
H 5.147 3.533 -0.191
N -1.590 0.768 -0.956
C 0.930 -1.289 2.802
H -2.049 1.388 -1.604
N 1.805 0.516 0.290
C -1.131 -2.978 -0.283
C -2.570 -2.638 0.027
C 3.628 2.059 0.071
H 1.321 4.470 -1.913
O -3.105 -1.913 -1.059
H -1.797 -0.213 -1.091
H 4.242 1.364 0.627
C 2.289 1.706 -0.185
H -0.056 -1.394 3.254
H -3.130 -3.567 0.183
H 1.629 -1.884 3.384
H -0.693 -3.540 0.543
C 0.565 0.225 0.032
H -4.488 -0.846 0.056
C 4.120 3.258 -0.384
H 1.820 -1.750 1.038
C 1.975 3.810 -1.362
H -1.089 -3.578 -1.190
N 0.155 2.260 -1.187
N 0.891 -1.805 1.438
O -0.351 -1.825 -0.559
H 3.681 5.080 -1.456
H -5.080 -2.375 -0.637
C 3.284 4.138 -1.104
C 1.452 2.581 -0.908

Structure: CN[C@H](OCCOC)c1nc2ccccc2nc1N